Computed positions (Å) and forces (kcal/mol/Å, ±0.2), one bond to hydrogen stretched or pressed. Atoms in the order of the SMILES, hydrogens last

| molecule | bond | relaxed length (Å) | length (Å) | force on H, away from its neighbour (kcal/mol/Å) | energy above the relaxed shape (kcal/mol) |
| --- | --- | --- | --- | --- | --- |
| CC(=O)CC1=C[C@@H]1B(O)O | O9–H18 | 0.959 | 0.882 | 121.1 | 4.2 |

CC(=O)CC1=C[C@@H]1B(O)O:

| atom | x (Å) | y (Å) | z (Å) | Fx (kcal/mol/Å) | Fy (kcal/mol/Å) | Fz (kcal/mol/Å) |
| --- | --- | --- | --- | --- | --- | --- |
| C1 | -0.090 | -2.779 | -0.944 | 0.3 | -0.5 | 0.4 |
| C2 | 0.488 | -2.258 | 0.345 | -0.3 | 0.2 | -0.1 |
| O3 | 1.430 | -2.786 | 0.889 | 0.2 | -0.1 | 0.3 |
| C4 | -0.167 | -1.028 | 0.952 | 0.1 | 0.0 | 0.0 |
| C5 | -0.344 | 0.080 | -0.008 | -0.1 | 0.0 | -1.0 |
| C6 | -0.316 | 0.589 | -1.193 | 0.1 | -0.5 | 0.8 |
| C7 | -0.808 | 1.533 | -0.093 | 0.5 | 0.5 | 0.1 |
| B8 | 0.129 | 2.660 | 0.433 | -1.2 | 2.4 | 1.4 |
| O9 | 1.492 | 2.562 | 0.366 | -38.0 | 99.8 | 51.4 |
| O10 | -0.413 | 3.778 | 0.991 | -0.2 | -0.4 | -0.4 |
| H11 | 0.263 | -3.791 | -1.116 | -0.1 | 0.0 | 0.0 |
| H12 | 0.240 | -2.142 | -1.764 | 0.0 | 0.6 | -0.4 |
| H13 | -1.178 | -2.747 | -0.929 | -0.2 | -0.1 | 0.1 |
| H14 | 0.425 | -0.704 | 1.808 | -0.1 | -0.2 | -0.3 |
| H15 | -1.154 | -1.315 | 1.329 | 0.2 | 0.0 | 0.1 |
| H16 | -0.153 | 0.501 | -2.250 | 0.0 | 0.1 | 0.0 |
| H17 | -1.882 | 1.702 | -0.038 | 0.2 | 0.1 | 0.1 |
| H18 | 1.753 | 1.814 | -0.022 | 38.6 | -102.0 | -52.7 |
| H19 | 0.264 | 4.396 | 1.275 | 0.1 | 0.0 | 0.1 |